Computed reaction energies (gas phase, 298.15 K, from a machine-learned potential, ±0.7 kcal/mol)

reaction	type	reaction enthalpy (kcal/mol)	ΔG (kcal/mol)
COC1(F)CCC1(O)O + hydrogen ([H][H]) -> COC(C)(F)C(C)(O)O	opening of the four-membered ring with hydrogen	-35.4	-27.4
COC1(F)CCC1(O)O + chlorine (ClCl) -> COC1(F)CC(Cl)C1(O)O + hydrogen chloride (Cl)	chlorination of a saturated carbon	-28.8	-28.2
COC1(F)CCC1(O)O -> COC1(F)CC=C1O + water (O)	loss of water	21.2	9.4
COC1(F)CCC1(O)O + chlorine (ClCl) -> COC1(F)C(Cl)CC1(O)O + hydrogen chloride (Cl)	chlorination of a saturated carbon	-27.8	-27.3
COC1(F)CCC1(O)O + hydrogen ([H][H]) -> CCC(F)(OC)C(O)O	opening of the four-membered ring with hydrogen	-28.4	-20.9
CC(=O)NC1COCC1P(C)C + water (O) -> acetic acid (CC(=O)O) + CP(C)C1COCC1N	hydrolysis of the C(=O)-N bond	7.2	5.4
CC(=O)NC1COCC1P(C)C + chlorine (ClCl) -> CC(=O)NC1COC(Cl)C1P(C)C + hydrogen chloride (Cl)	chlorination of a saturated carbon	-33.9	-33.4
CC(=O)NC1COCC1P(C)C + methane (C) -> ethane (CC) + CP(C)C1COCC1NC=O	exchange of groups with methane	9.0	8.8
CC(=O)NC1COCC1P(C)C + chlorine (ClCl) -> CP(C)C1COCC1NC(=O)CCl + hydrogen chloride (Cl)	chlorination of a saturated carbon	-26.9	-25.6
BrCOc1ccccc1 + chlorine (ClCl) -> Clc1ccccc1OCBr + hydrogen chloride (Cl)	chlorination of the aromatic ring	-23.7	-23.6
BrCOc1ccccc1 + hydrogen chloride (Cl) -> ClCOc1ccccc1 + hydrogen bromide (Br)	exchange of bromine for chlorine	1.7	1.6
BrCOc1ccccc1 + nitric acid (O[N+](=O)[O-]) -> O=[N+]([O-])c1ccc(OCBr)cc1 + water (O)	nitration of the aromatic ring with nitric acid	-30.6	-29.1
BrCOc1ccccc1 + chlorine (ClCl) -> ClC(Br)Oc1ccccc1 + hydrogen chloride (Cl)	chlorination of a saturated carbon	-25.1	-24.4
BrCOc1ccccc1 + ammonia (N) -> NCOc1ccccc1 + hydrogen bromide (Br)	exchange of bromine for amino	-0.7	-0.4
BrCOc1ccccc1 + chlorine (ClCl) -> Clc1ccc(OCBr)cc1 + hydrogen chloride (Cl)	chlorination of the aromatic ring	-28.8	-28.2
BrCOc1ccccc1 + nitric acid (O[N+](=O)[O-]) -> O=[N+]([O-])c1ccccc1OCBr + water (O)	nitration of the aromatic ring with nitric acid	-24.3	-23.0
CC(=O)c1cccc(CCO)c1 + methane (C) -> CCc1cccc(C(C)=O)c1 + methanol (CO)	exchange of groups with methane	6.5	4.2
CC(=O)c1cccc(CCO)c1 + nitric acid (O[N+](=O)[O-]) -> CC(=O)c1ccc([N+](=O)[O-])c(CCO)c1 + water (O)	nitration of the aromatic ring with nitric acid	-27.3	-25.8
CC(=O)c1cccc(CCO)c1 + water (O) -> CC(O)(O)c1cccc(CCO)c1	hydration of the carbonyl group	-3.1	8.8
CC(=O)c1cccc(CCO)c1 + chlorine (ClCl) -> CC(=O)c1cccc(C(Cl)CO)c1 + hydrogen chloride (Cl)	chlorination of a saturated carbon	-30.0	-29.2
CC(=O)c1cccc(CCO)c1 + methanol (CO) -> COC(C)(O)c1cccc(CCO)c1	addition of methanol to the carbonyl group	-7.3	6.1
CC(=O)c1cccc(CCO)c1 + methylamine (CN) -> CN=C(C)c1cccc(CCO)c1 + water (O)	imine formation with methylamine	0.2	1.5
CC(=O)c1cccc(CCO)c1 -> C=Cc1cccc(C(C)=O)c1 + water (O)	loss of water	7.5	-3.9
CC(=O)c1cccc(CCO)c1 + chlorine (ClCl) -> O=C(CCl)c1cccc(CCO)c1 + hydrogen chloride (Cl)	chlorination of a saturated carbon	-24.4	-23.5
C=CCC(=O)c1cccc(Br)c1 + hydrogen chloride (Cl) -> O=C(CCCCl)c1cccc(Br)c1	addition of hydrogen chloride to the C=C bond	-16.6	-5.2
C=CCC(=O)c1cccc(Br)c1 + chlorine (ClCl) -> C=CCC(=O)c1cc(Br)ccc1Cl + hydrogen chloride (Cl)	chlorination of the aromatic ring	-24.7	-24.0
C=CCC(=O)c1cccc(Br)c1 + chlorine (ClCl) -> C=CCC(=O)c1cccc(Br)c1Cl + hydrogen chloride (Cl)	chlorination of the aromatic ring	-23.1	-22.2
C=CCC(=O)c1cccc(Br)c1 + bromine (BrBr) -> O=C(CC(Br)CBr)c1cccc(Br)c1	addition of bromine to the C=C bond	-29.5	-16.9
C=CCC(=O)c1cccc(Br)c1 + water (O) -> CC(O)CC(=O)c1cccc(Br)c1	addition of water to the C=C bond	-15.6	-3.6
C=CCC(=O)c1cccc(Br)c1 + hydrogen bromide (Br) -> CC(Br)CC(=O)c1cccc(Br)c1	addition of hydrogen bromide to the C=C bond	-20.0	-8.5
C=CCC(=O)c1cccc(Br)c1 + nitric acid (O[N+](=O)[O-]) -> C=CCC(=O)c1cccc(Br)c1[N+](=O)[O-] + water (O)	nitration of the aromatic ring with nitric acid	-19.6	-17.7
C=CCC(=O)c1cccc(Br)c1 + water (O) -> C=CCC(O)(O)c1cccc(Br)c1	hydration of the carbonyl group	-6.0	6.2
CN(C)c1ccc(-c2ccc(Cl)cc2)s1 + chlorine (ClCl) -> CN(C)c1cc(Cl)c(-c2ccc(Cl)cc2)s1 + hydrogen chloride (Cl)	chlorination of the aromatic ring	-27.8	-27.2
CN(C)c1ccc(-c2ccc(Cl)cc2)s1 + chlorine (ClCl) -> CN(C)c1ccc(-c2ccc(Cl)cc2Cl)s1 + hydrogen chloride (Cl)	chlorination of the aromatic ring	-26.7	-25.9
CN(C)c1ccc(-c2ccc(Cl)cc2)s1 + nitric acid (O[N+](=O)[O-]) -> CN(C)c1cc([N+](=O)[O-])c(-c2ccc(Cl)cc2)s1 + water (O)	nitration of the aromatic ring with nitric acid	-26.7	-25.1
CN(C)c1ccc(-c2ccc(Cl)cc2)s1 + chlorine (ClCl) -> CN(CCl)c1ccc(-c2ccc(Cl)cc2)s1 + hydrogen chloride (Cl)	chlorination of a saturated carbon	-32.3	-31.4
CN(C)c1ccc(-c2ccc(Cl)cc2)s1 + nitric acid (O[N+](=O)[O-]) -> CN(C)c1ccc(-c2ccc(Cl)cc2[N+](=O)[O-])s1 + water (O)	nitration of the aromatic ring with nitric acid	-24.1	-22.6